Reaction thermochemistry (computed, gas phase, 298.15 K, ±0.6 kcal/mol):

reaction	ΔH (kcal/mol)	Gibbs energy of reaction (kcal/mol)
c1ncc2c(n1)CCO2 + chlorine, ClCl ⇌ ClC1COc2cncnc21 + hydrogen chloride, Cl	-27.1	-26.5
c1ncc2c(n1)CCO2 + nitric acid, O[N+](=O)[O-] ⇌ O=[N+]([O-])c1ncc2c(n1)CCO2 + water, O	-25.1	-23.9
c1ncc2c(n1)CCO2 + nitric acid, O[N+](=O)[O-] ⇌ O=[N+]([O-])c1ncnc2c1OCC2 + water, O	-24.1	-23.3
c1ncc2c(n1)CCO2 + chlorine, ClCl ⇌ ClC1Cc2ncncc2O1 + hydrogen chloride, Cl	-31.3	-30.6
c1ncc2c(n1)CCO2 + chlorine, ClCl ⇌ Clc1ncc2c(n1)CCO2 + hydrogen chloride, Cl	-29.1	-28.6
c1ncc2c(n1)CCO2 + chlorine, ClCl ⇌ Clc1ncnc2c1OCC2 + hydrogen chloride, Cl	-29.8	-29.4
OCCN1CCCO1 ⇌ C=CN1CCCO1 + water, O	9.7	-1.7
OCCN1CCCO1 + methane, C ⇌ ethanol, CCO + CN1CCCO1	6.1	3.9
OCCN1CCCO1 + chlorine, ClCl ⇌ OCCN1CCC(Cl)O1 + hydrogen chloride, Cl	-32.3	-31.6
OCCN1CCCO1 + chlorine, ClCl ⇌ OCCN1CC(Cl)CO1 + hydrogen chloride, Cl	-28.9	-28.2
OCCN1CCCO1 ⇌ O=CCN1CCCO1 + hydrogen, [H][H]	20.0	10.8
OCCN1CCCO1 + methane, C ⇌ CCN1CCCO1 + methanol, CO	7.3	5.1
c1ccn(C2CC2)c1 + nitric acid, O[N+](=O)[O-] ⇌ O=[N+]([O-])c1ccn(C2CC2)c1 + water, O	-31.8	-30.4
c1ccn(C2CC2)c1 + nitric acid, O[N+](=O)[O-] ⇌ O=[N+]([O-])c1cccn1C1CC1 + water, O	-28.5	-26.7
c1ccn(C2CC2)c1 + chlorine, ClCl ⇌ Clc1cccn1C1CC1 + hydrogen chloride, Cl	-27.3	-26.7
c1ccn(C2CC2)c1 + chlorine, ClCl ⇌ Clc1ccn(C2CC2)c1 + hydrogen chloride, Cl	-27.6	-27.2
c1ccn(C2CC2)c1 + chlorine, ClCl ⇌ ClC1CC1n1cccc1 + hydrogen chloride, Cl	-27.2	-26.8
c1ccn(C2CC2)c1 + hydrogen, [H][H] ⇌ CC(C)n1cccc1	-39.0	-31.1
c1ccn(C2CC2)c1 + chlorine, ClCl ⇌ ClC1(n2cccc2)CC1 + hydrogen chloride, Cl	-29.0	-28.4
c1ccn(C2CC2)c1 + hydrogen, [H][H] ⇌ CCCn1cccc1	-37.1	-29.3
2-carboxymethylthiophene, O=C(O)Cc1cccs1 + chlorine, ClCl ⇌ O=C(O)Cc1sccc1Cl + hydrogen chloride, Cl	-28.8	-28.1
2-carboxymethylthiophene, O=C(O)Cc1cccs1 + nitric acid, O[N+](=O)[O-] ⇌ O=C(O)Cc1sccc1[N+](=O)[O-] + water, O	-30.0	-28.0
2-carboxymethylthiophene, O=C(O)Cc1cccs1 + chlorine, ClCl ⇌ O=C(O)Cc1ccc(Cl)s1 + hydrogen chloride, Cl	-25.3	-24.9
2-carboxymethylthiophene, O=C(O)Cc1cccs1 + chlorine, ClCl ⇌ O=C(O)C(Cl)c1cccs1 + hydrogen chloride, Cl	-24.2	-23.5
2-carboxymethylthiophene, O=C(O)Cc1cccs1 + methane, C ⇌ acetic acid, CC(=O)O + 2-methylthiophene, Cc1cccs1	0.0	-2.8
2-carboxymethylthiophene, O=C(O)Cc1cccs1 + methylamine, CN ⇌ CNC(=O)Cc1cccs1 + water, O	-8.8	-8.1
2-carboxymethylthiophene, O=C(O)Cc1cccs1 ⇌ 2-methylthiophene, Cc1cccs1 + carbon dioxide, O=C=O	-9.1	-19.9
2-carboxymethylthiophene, O=C(O)Cc1cccs1 + methanol, CO ⇌ COC(=O)Cc1cccs1 + water, O	-5.1	-3.8
C=CC(CF)OC#N + water, O ⇌ C=CC(CF)OC(N)=O	-41.3	-29.9
C=CC(CF)OC#N + bromine, BrBr ⇌ N#COC(CF)C(Br)CBr	-27.2	-15.2
C=CC(CF)OC#N + hydrogen bromide, Br ⇌ CC(Br)C(CF)OC#N	-18.7	-7.6
C=CC(CF)OC#N + 1,3-butadiene, C=CC=C ⇌ N#COC(CF)C1CC=CCC1	-41.6	-26.5
C=CC(CF)OC#N + hydrogen chloride, Cl ⇌ N#COC(CF)CCCl	-16.1	-5.1
C=CC(CF)OC#N + water, O ⇌ CC(O)C(CF)OC#N	-13.2	-2.0
C=CC(CF)OC#N + chlorine, ClCl ⇌ C=CC(OC#N)C(F)Cl + hydrogen chloride, Cl	-28.6	-28.1
C=CC(CF)OC#N + hydrogen, [H][H] ⇌ CCC(CF)OC#N	-32.7	-23.9
NC(=S)NC(F)F + chlorine, ClCl ⇌ NC(=S)NC(F)(F)Cl + hydrogen chloride, Cl	-26.3	-25.0
CS(=O)C(N)(O)CN + chlorine, ClCl ⇌ NCC(N)(O)S(=O)CCl + hydrogen chloride, Cl	-23.2	-22.9
CS(=O)C(N)(O)CN + methane, C ⇌ ethylamine, CCN + CS(=O)C(N)O	10.0	6.8
CS(=O)C(N)(O)CN ⇌ CS(=O)C(N)=CN + water, O	12.1	-0.5
CS(=O)C(N)(O)CN + methane, C ⇌ methylamine, CN + CS(=O)C(C)(N)O	5.7	3.3
CS(=O)C(N)(O)CN + chlorine, ClCl ⇌ CS(=O)C(N)(O)C(N)Cl + hydrogen chloride, Cl	-32.1	-31.5
Nc1c[nH]c(N)n1 + nitric acid, O[N+](=O)[O-] ⇌ Nc1nc(N)c([N+](=O)[O-])[nH]1 + water, O	-38.8	-37.0
Nc1c[nH]c(N)n1 + chlorine, ClCl ⇌ Nc1nc(N)c(Cl)[nH]1 + hydrogen chloride, Cl	-26.8	-26.5